Geometry, computed (gas phase, Å, at the energy minimum)

**CS[C@H]1CC[C@H]2NCCCC[C@@H]2[C@@H]1C, C12H23NS**

Rotational constants (GHz): 1.115, 0.389, 0.351

37
C12H23NS
C 0.3509 -4.2872 -0.6385
H 0.6896 1.3638 0.7030
C 2.0567 0.2858 -0.5233
H -0.6983 -4.0225 -0.5287
C 0.7014 0.9491 -0.3167
S 1.3569 -2.8595 -1.0741
C -0.2219 -1.2335 0.5773
H 0.7154 -4.7470 0.2785
C -0.4013 -0.1029 -0.4511
H -3.1213 1.8866 0.5039
H 0.2828 3.4636 0.2751
H 2.1044 -0.1077 -1.5428
H -0.9668 -1.9973 0.3342
H -2.1648 0.5995 -1.4706
C -2.0553 1.7984 0.2833
C -1.8317 0.4673 -0.4398
H 0.4467 -5.0007 -1.4537
H 0.2156 -0.0438 2.3634
H 0.0321 4.0516 -1.3704
H 2.8496 1.0317 -0.4239
C -0.1474 3.2054 -0.7060
H -1.4904 -0.4066 2.1345
C -1.6460 3.0150 -0.5453
H -0.3909 -1.6631 2.6922
N 0.5137 2.0373 -1.2776
H -2.0494 3.9191 -0.0828
H 1.4212 2.3199 -1.6236
H -1.5428 1.8138 1.2491
H 1.3128 -2.5827 1.2724
H 2.3097 -0.3999 1.4929
C -0.4832 -0.8068 2.0227
H -0.2455 -0.5609 -1.4318
H -2.4921 -0.2882 -0.0059
H 3.2418 -1.3167 0.3222
C 2.2798 -0.8318 0.4893
H -2.0984 2.9294 -1.5363
C 1.1666 -1.8783 0.4488

**C[C@H](O)OS(C)(=O)=O, C3H8O4S**

Rotational constants (GHz): 3.246, 1.245, 1.150

16
C3H8O4S
H 1.0506 1.4386 1.2238
H 2.4082 -0.8099 -1.0535
S -1.3596 0.1829 0.4109
C 1.9252 0.0524 -1.5066
C 0.9882 0.6709 -0.5137
C -1.8826 -1.2766 1.2263
O 1.6760 1.0079 0.6290
H 1.3812 -0.2580 -2.3940
H 0.4419 1.5206 -0.9273
H -1.1550 -1.5311 1.9896
O -2.2830 0.5060 -0.6215
H 2.6837 0.7814 -1.7800
O -0.0188 -0.3619 -0.2139
H -2.8486 -1.0484 1.6681
O -1.0287 1.1906 1.3757
H -1.9785 -2.0655 0.4871